Torsional energies of C1=CCN(C2CCC2)C=C1, computed (isolated molecules, the rest relaxed at each angle, atoms numbered as in the SMILES, hydrogens last, ±0.1 kcal/mol)

| C3-N4-C5-C6 angle (degrees) | energy (kcal/mol) |
| --- | --- |
| -165 | 0.0 |
| -150 | 0.9 |
| -135 | 2.4 |
| -120 | 2.5 |
| -105 | 1.8 |
| -90 | 1.2 |
| -75 | 1.2 |
| -60 | 1.0 |
| -45 | 1.0 |
| -30 | 2.4 |
| -15 | 3.3 |
| 0 | 3.8 |
| 15 | 3.3 |
| 30 | 2.4 |
| 45 | 1.0 |
| 60 | 1.0 |
| 75 | 1.2 |
| 90 | 1.2 |
| 105 | 1.8 |
| 120 | 2.5 |
| 135 | 2.4 |
| 150 | 0.9 |
| 165 | 0.0 |
| 180 | 0.1 |